Conformers (calculated, gas phase, atoms numbered as in the SMILES, hydrogens last, machine-learned potential, ±0.4 kJ/mol)

**C=C[C@H](S)c1nnc(C(=O)[C@@H]2CCOC2)o1**

conformer: shape | relative energy (kJ/mol)
1: C1-C2-C3-S4 -116°; C2-C3-S4-H21 -61°; C2-C3-C5-N6 -122°; N7-C8-C9-O10 -175°; C8-C9-C11-C12 -174° | 0.0
2: C1-C2-C3-S4 -111°; C2-C3-S4-H21 -60°; C2-C3-C5-N6 30°; N7-C8-C9-O10 -177°; C8-C9-C11-C12 -172° | 0.7
3: C1-C2-C3-S4 -116°; C2-C3-S4-H21 -59°; C2-C3-C5-N6 -123°; N7-C8-C9-O10 175°; C8-C9-C11-C12 -70° | 1.3
4: C1-C2-C3-S4 -106°; C2-C3-S4-H21 -175°; C2-C3-C5-N6 8°; N7-C8-C9-O10 -176°; C8-C9-C11-C12 -174° | 1.6
5: C1-C2-C3-S4 -119°; C2-C3-S4-H21 56°; C2-C3-C5-N6 -122°; N7-C8-C9-O10 179°; C8-C9-C11-C12 -174° | 2.7

**C=Cc1cnc(C(C)C)cn1**

1: C1-C2-C3-C4 -180°; N5-C6-C7-C8 -61° | 0.0
2: C1-C2-C3-C4 -9°; N5-C6-C7-C8 -62° | 3.5
3: C1-C2-C3-C4 11°; N5-C6-C7-C8 -118° | 8.1

**c1nncc2c1CCCCS2**

1: differs in other angles | 0.0
2: differs in other angles | 7.0
3: differs in other angles | 7.4

**CP(C)C[C@](N)(O)CN**

1: C1-P2-C4-C5 89°; P2-C4-C5-N6 64°; C4-C5-N6-H18 -54°; C4-C5-O7-H20 -164°; C4-C5-C8-N9 176°; hydrogen bond O7-H···N9 2.24 Å | 0.0
2: C1-P2-C4-C5 173°; P2-C4-C5-N6 -177°; C4-C5-N6-H18 -170°; C4-C5-O7-H20 -104°; C4-C5-C8-N9 86°; hydrogen bond O7-H···N9 1.97 Å | 3.4
3: C1-P2-C4-C5 158°; P2-C4-C5-N6 60°; C4-C5-N6-H18 170°; C4-C5-O7-H20 56°; C4-C5-C8-N9 180° | 4.9
4: C1-P2-C4-C5 92°; P2-C4-C5-N6 60°; C4-C5-N6-H18 81°; C4-C5-O7-H20 156°; C4-C5-C8-N9 -65° | 6.3
5: C1-P2-C4-C5 162°; P2-C4-C5-N6 -64°; C4-C5-N6-H18 162°; C4-C5-O7-H20 87°; C4-C5-C8-N9 -179° | 6.5